## Isomers (computed, isolated molecules, 298.15 K)

### C9H12O (±0.8 kJ/mol)

isomer,ΔH relative to the lowest isomer listed (kJ/mol)
O[C@H]1C=C[C@H](C2CC2)C=C1,0.0
O[C@H]1C=C[C@@H](C2CC2)C=C1,0.2

### C12H12N4O3S (±4 kJ/mol)

isomer,ΔH relative to the lowest isomer listed (kJ/mol)
C(=N\[C@@]1(OCc2ccccc2)CCOO1)/c1nnsn1,433.0
CC(=O)Nc1ccc(NS(=O)(=O)c2cccnc2)cn1,0.0
CSc1cc(/C=N/O)c2c(C(N)=O)nc(NO)cc2c1,236.5

### C12H18O2 (±1 kJ/mol)

isomer,ΔH relative to the lowest isomer listed (kJ/mol)
O=C(/C=C/[C@@H](O)C1CCC1)C1CCC1,0.0
O=C(/C=C\[C@@H](O)C1CCC1)C1CCC1,0.1

### C10H13NO2 (±1 kJ/mol)

isomer,ΔH relative to the lowest isomer listed (kJ/mol)
COC[C@@H](O)/C=C/c1ccncc1,0.0
COC[C@@H](O)/C=C\c1ccncc1,9.9

### C9H16F3N (±2 kJ/mol)

isomer,ΔH relative to the lowest isomer listed (kJ/mol)
CC(C)(C)N1CC[C@@H](C(F)(F)F)C1,30.1
CN(/C=C/C(F)(F)F)CC(C)(C)C,76.1
CC(C)[C@@H]1CCC[C@H](C(F)(F)F)N1,0.0
CN(C)[C@@H]1CCCC[C@H]1C(F)(F)F,44.9
CC(C)C1CCN(C(F)(F)F)CC1,2.7
CC(C)N1CCC(C(F)(F)F)CC1,19.4

### C11H11NO3 (±1 kJ/mol)

isomer,ΔH relative to the lowest isomer listed (kJ/mol)
O=C1NC(=O)[C@@H](C2CC2)[C@@H]1c1ccco1,0.0
O=C1NC(=O)[C@@H](C2CC2)[C@H]1c1ccco1,3.2